# Reaction thermochemistry, computed (isolated molecules, 298.15 K, machine-learned potential, ±4 kJ/mol)

reaction	reaction enthalpy (kJ/mol)	ΔG (kJ/mol)
CC(=O)c1cccc(S(=O)(=O)NCCl)c1 + nitric acid, O[N+](=O)[O-] = CC(=O)c1cccc(S(=O)(=O)NCCl)c1[N+](=O)[O-] + water, O	-67	-61
CC(=O)c1cccc(S(=O)(=O)NCCl)c1 + methane, C = ethane, CC + O=Cc1cccc(S(=O)(=O)NCCl)c1	40	36
CC(=O)c1cccc(S(=O)(=O)NCCl)c1 + chlorine, ClCl = CC(=O)c1cccc(S(=O)(=O)NCCl)c1Cl + hydrogen chloride, Cl	-92	-88
CC(=O)c1cccc(S(=O)(=O)NCCl)c1 + chlorine, ClCl = CC(=O)c1ccc(Cl)c(S(=O)(=O)NCCl)c1 + hydrogen chloride, Cl	-113	-109